## Calculated isomers (gas phase, 298.15 K)

### C5H11NO (±0.7 kJ/mol)

{"isomer": "CN[C@H]1C[C@H]1OC", "relative_enthalpy_kj_per_mol": 7}
{"isomer": "CN[C@H]1C[C@@H]1OC", "relative_enthalpy_kj_per_mol": 0}

### C4H7NO2S (±0.8 kJ/mol)

{"isomer": "CSCC(=O)/N=C\\O", "relative_enthalpy_kj_per_mol": 0}
{"isomer": "CSCC(=O)/N=C/O", "relative_enthalpy_kj_per_mol": 13}

### C7H10O3 (±0.8 kJ/mol)

{"isomer": "CC(=O)C/C=C/CC(=O)O", "relative_enthalpy_kj_per_mol": 0}
{"isomer": "CC(=O)C/C=C\\CC(=O)O", "relative_enthalpy_kj_per_mol": 1}

### C8H10O (±0.8 kJ/mol)

{"isomer": "C#CC/C(O)=C\\C(=C)C", "relative_enthalpy_kj_per_mol": 13}
{"isomer": "C#CC/C(O)=C/C(=C)C", "relative_enthalpy_kj_per_mol": 0}

### C11H19NO4S (±3 kJ/mol)

{"isomer": "COC(=O)[C@H](CN)OC(=O)C1(SC)CCCC1", "relative_enthalpy_kj_per_mol": 0}
{"isomer": "CCO[C@H]1CCN([C@H](CC(=O)O)C(C)=O)CS1", "relative_enthalpy_kj_per_mol": 38}
{"isomer": "C[C@]12CC[C@@H](C(=O)O)[C@H](S)C[C@]1(NO)CCO2", "relative_enthalpy_kj_per_mol": 122}
{"isomer": "CS(=O)(=O)[C@H]1CCCC[C@H]2CO[C@@H](C(N)=O)[C@@H]21", "relative_enthalpy_kj_per_mol": 0}

### C12H15NO3 (±1.1 kJ/mol)

{"isomer": "CC(=O)O[C@H](C[C@@H]1CO1)c1ccc(N)cc1", "relative_enthalpy_kj_per_mol": 0}
{"isomer": "CC(=O)O[C@H](C[C@H]1CO1)c1ccc(N)cc1", "relative_enthalpy_kj_per_mol": 0}